Vibrations, calculated (isolated molecules, harmonic)

CN(C)[C@@H]1C=CCC1, C7H13N

Frequencies (harmonic, cm-1): 95, 118, 220, 251, 256, 282, 368, 396, 473, 502, 693, 730, 784, 809, 868, 923, 934, 967, 1006, 1019, 1066, 1070, 1093, 1120, 1128, 1176, 1192, 1223, 1239, 1290, 1309, 1316, 1336, 1378, 1406, 1440, 1468, 1481, 1491, 1500, 1509, 1511, 1523, 1665, 2942, 2947, 3028, 3047, 3065, 3070, 3078, 3079, 3110, 3118, 3132, 3188, 3213
Zero-point energy: 5.185 eV
Entropy at 298.15 K (vibrations below 60 cm^-1 counted as 60): 366.2 J/(mol K)
Rotational constants (GHz): 3.758, 1.549, 1.481

CN(C[S@@](C)=O)C(=O)Cc1ccc(F)cc1, C11H14FNO2S

Frequencies (harmonic, cm-1): 23, 31, 53, 72, 94, 102, 128, 170, 176, 213, 239, 257, 271, 331, 335, 361, 412, 419, 426, 432, 461, 520, 533, 597, 646, 652, 694, 713, 715, 781, 817, 836, 852, 877, 888, 954, 958, 964, 977, 988, 1035, 1037, 1102, 1111, 1134, 1153, 1174, 1179, 1221, 1260, 1267, 1304, 1312, 1320, 1328, 1338, 1349, 1429, 1437, 1445, 1452, 1472, 1487, 1494, 1510, 1532, 1552, 1642, 1659, 1710, 3033, 3045, 3062, 3075, 3126, 3130, 3140, 3151, 3162, 3168, 3176, 3188, 3215, 3217
Zero-point energy: 6.466 eV
Entropy at 298.15 K (vibrations below 60 cm^-1 counted as 60): 537.4 J/(mol K)
Rotational constants (GHz): 0.755, 0.280, 0.253

c1cc2ccc3c(c2nn1)CSCS3, C10H8N2S2

Frequencies (harmonic, cm-1): 53, 79, 127, 195, 207, 250, 290, 322, 329, 382, 401, 458, 514, 527, 538, 607, 654, 677, 702, 745, 765, 787, 795, 815, 836, 869, 876, 910, 942, 980, 989, 1059, 1078, 1112, 1148, 1155, 1192, 1209, 1223, 1230, 1273, 1285, 1321, 1407, 1429, 1444, 1459, 1470, 1525, 1580, 1628, 1650, 3045, 3064, 3136, 3137, 3176, 3187, 3195, 3213
Zero-point energy: 4.380 eV
Entropy at 298.15 K (vibrations below 60 cm^-1 counted as 60): 436.0 J/(mol K)
Rotational constants (GHz): 1.167, 0.409, 0.310

CSc1ccc(S)[nH]1, C5H7NS2

Frequencies (harmonic, cm-1): 16, 139, 155, 201, 224, 243, 281, 381, 445, 469, 541, 616, 653, 748, 770, 849, 948, 958, 976, 982, 998, 1061, 1137, 1238, 1259, 1357, 1394, 1435, 1473, 1477, 1495, 1576, 2661, 3052, 3144, 3157, 3255, 3268, 3667
Zero-point energy: 3.019 eV
Entropy at 298.15 K (vibrations below 60 cm^-1 counted as 60): 388.9 J/(mol K)
Rotational constants (GHz): 4.772, 0.696, 0.613

C=CCC(=S)C[S@@](C)=O, C6H10OS2

Frequencies (harmonic, cm-1): 38, 46, 86, 109, 180, 203, 237, 266, 299, 327, 370, 410, 454, 546, 648, 669, 699, 775, 873, 932, 949, 953, 961, 979, 1024, 1082, 1095, 1134, 1200, 1229, 1260, 1300, 1326, 1339, 1356, 1444, 1448, 1452, 1470, 1473, 1684, 3027, 3047, 3062, 3112, 3136, 3140, 3154, 3156, 3160, 3238
Zero-point energy: 4.064 eV
Entropy at 298.15 K (vibrations below 60 cm^-1 counted as 60): 434.4 J/(mol K)
Rotational constants (GHz): 1.232, 1.110, 0.662

CN(C)Cc1cccc(C(=O)O)c1, C10H13NO2

Frequencies (harmonic, cm-1): 26, 50, 73, 101, 158, 186, 248, 265, 272, 309, 350, 386, 395, 426, 442, 499, 525, 598, 638, 640, 704, 752, 772, 830, 868, 910, 938, 956, 1005, 1007, 1018, 1064, 1070, 1112, 1119, 1123, 1175, 1184, 1194, 1214, 1254, 1290, 1308, 1333, 1348, 1388, 1398, 1442, 1468, 1486, 1492, 1495, 1506, 1508, 1518, 1522, 1635, 1660, 1797, 2931, 2938, 2944, 3056, 3077, 3084, 3125, 3131, 3187, 3195, 3202, 3223, 3782
Zero-point energy: 5.909 eV
Entropy at 298.15 K (vibrations below 60 cm^-1 counted as 60): 462.4 J/(mol K)
Rotational constants (GHz): 1.724, 0.403, 0.353